## Geometry (calculated, gas phase, Å, at the energy minimum)

### NCNC(=O)OCC=O, C4H8N2O3

17
NCNC(=O)OCC=O C4H8N2O3
N 2.4360 1.2097 0.3627
C 1.6937 0.7725 1.5171
N 0.6858 -0.2596 1.2926
C -0.3869 0.0347 0.5262
O -0.7071 1.1421 0.1603
O -1.0964 -1.0897 0.2394
C -2.1147 -0.8808 -0.7131
C -1.5596 -0.7064 -2.1052
O -0.3866 -0.7397 -2.3686
H 2.9070 0.4349 -0.0839
H 1.8046 1.6168 -0.3148
H 1.1851 1.6345 1.9388
H 2.3807 0.3791 2.2618
H 0.9508 -1.2279 1.3334
H -2.7493 -1.7661 -0.6930
H -2.7192 -0.0066 -0.4670
H -2.3238 -0.5475 -2.8866

Rotational constants (GHz): 3.087, 1.037, 0.910

### O=[N+]([O-])[C@H]1C[C@@H](Cc2ncccn2)CCN1, C10H14N4O2

30
O=[N+]([O-])[C@H]1C[C@@H](Cc2ncccn2)CCN1 C10H14N4O2
O 0.4722 -2.4423 2.4846
N 1.4479 -1.8521 2.0507
O 2.3615 -2.3672 1.4279
C 1.5770 -0.3231 2.3700
C 1.9816 0.4201 1.1072
C 0.8229 0.6525 0.1369
C 0.4429 -0.6186 -0.6406
C -0.4975 -0.2953 -1.7615
N -1.7847 -0.6270 -1.6109
C -2.6014 -0.3104 -2.6184
C -2.1567 0.3301 -3.7630
C -0.8049 0.6377 -3.8104
N 0.0311 0.3336 -2.8196
C -0.3616 1.2465 0.9017
C -0.7417 0.3810 2.0907
N 0.4181 0.2095 2.9694
H 2.4008 -0.3360 3.0824
H 2.8004 -0.1101 0.6264
H 2.3586 1.3872 1.4427
H 1.1630 1.3770 -0.6063
H -0.0330 -1.3597 -0.0011
H 1.3477 -1.0566 -1.0620
H -3.6420 -0.5824 -2.4954
H -2.8248 0.5778 -4.5732
H -0.3736 1.1411 -4.6662
H -1.2266 1.3555 0.2466
H -0.0887 2.2404 1.2624
H -1.5190 0.8718 2.6739
H -1.1417 -0.5789 1.7513
H 0.1724 -0.3022 3.8037

Rotational constants (GHz): 1.120, 0.306, 0.298

### O=C(CF)Nc1cccc(Br)c1, C8H7BrFNO

19
O=C(CF)Nc1cccc(Br)c1 C8H7BrFNO
O -2.6323 -0.1399 0.3551
C -1.8392 -1.0557 0.4423
C -2.3540 -2.4423 0.7782
F -1.3347 -3.3800 0.8441
N -0.4956 -0.9854 0.2674
C 0.2800 0.1402 -0.0569
C -0.2615 1.4102 -0.2535
C 0.5889 2.4618 -0.5767
C 1.9598 2.2796 -0.7065
C 2.4731 1.0061 -0.5042
Br 4.3316 0.7140 -0.6695
C 1.6559 -0.0635 -0.1826
H -3.0583 -2.7479 0.0083
H -2.8545 -2.4044 1.7428
H -0.0029 -1.8555 0.3856
H -1.3222 1.5622 -0.1556
H 0.1692 3.4456 -0.7301
H 2.6142 3.1003 -0.9572
H 2.0824 -1.0456 -0.0310

Rotational constants (GHz): 1.450, 0.274, 0.231

### CCc1n[nH]c(CCn2cc3c(n2)NC[C@H]2[C@H](CC[C@H]2NO)C3)n1, C16H25N7O

49
CCc1n[nH]c(CCn2cc3c(n2)NC[C@H]2[C@H](CC[C@H]2NO)C3)n1 C16H25N7O
C -0.7899 -5.0605 -3.9470
C -1.1733 -4.2354 -2.7218
C -0.0595 -3.3535 -2.2770
N -0.1281 -2.0337 -2.3263
N 1.0936 -1.6650 -1.8732
C 1.8277 -2.7457 -1.5644
C 3.1906 -2.6729 -0.9719
C 3.1344 -2.3987 0.5329
N 2.3427 -1.2244 0.8160
C 1.1473 -1.1637 1.4354
C 0.6521 0.1166 1.2891
C 1.6466 0.7601 0.5168
N 2.6640 -0.0484 0.2220
N 1.6157 2.0617 0.0307
C 0.8290 3.0080 0.8149
C -0.6517 2.9176 0.4715
C -1.3514 1.5531 0.7438
C -2.7802 1.9247 1.2000
C -2.9349 3.4199 0.9189
C -1.5363 3.9728 1.1500
N -1.2467 4.0083 2.5856
O -2.0076 5.0962 3.1468
C -0.6525 0.6685 1.7763
N 1.1300 -3.8401 -1.8118
H 0.0939 -5.6601 -3.7373
H -1.6010 -5.7279 -4.2339
H -0.5664 -4.4108 -4.7922
H -1.4384 -4.9024 -1.9005
H -2.0379 -3.6084 -2.9331
H 1.3238 -0.6973 -1.7133
H 3.6956 -3.6203 -1.1485
H 3.7617 -1.8778 -1.4479
H 2.6666 -3.2309 1.0556
H 4.1423 -2.2591 0.9225
H 0.7289 -2.0268 1.9259
H 2.5445 2.3881 -0.1856
H 0.9965 2.8503 1.8864
H 1.1832 4.0103 0.5695
H -0.7255 3.1136 -0.6009
H -1.3896 0.9929 -0.1922
H -3.5398 1.3244 0.7020
H -2.8692 1.7447 2.2721
H -3.2072 3.5917 -0.1239
H -3.6805 3.9084 1.5426
H -1.4024 4.9662 0.7087
H -0.2922 4.3289 2.7045
H -2.5053 4.6672 3.8453
H -1.3139 -0.1673 2.0145
H -0.5292 1.2368 2.7022

Rotational constants (GHz): 0.453, 0.122, 0.105

### CCc1n[nH]c(CCn2cc3c(n2)NC[C@H]2[C@H](CC[C@@H]2NO)C3)n1, C16H25N7O

49
CCc1n[nH]c(CCn2cc3c(n2)NC[C@H]2[C@H](CC[C@@H]2NO)C3)n1 C16H25N7O
C -5.6074 -1.5290 -0.5125
C -4.5796 -0.6854 0.2370
C -3.3885 -0.3867 -0.6040
N -2.1946 -0.8992 -0.3559
N -1.4522 -0.4040 -1.3741
C -2.2017 0.3755 -2.1690
C -1.6579 1.1167 -3.3389
C -0.9244 2.3900 -2.9110
N 0.0901 2.1022 -1.9242
C 0.1144 2.4783 -0.6310
C 1.1582 1.8206 -0.0110
C 1.7002 1.0260 -1.0481
N 1.0494 1.1843 -2.2010
N 2.7378 0.1114 -0.9465
C 3.6508 0.2819 0.1751
C 3.0907 -0.2044 1.5124
C 1.8561 0.5599 2.0802
C 0.6604 -0.4176 1.9911
C 1.1545 -1.6234 1.1890
C 2.6514 -1.6742 1.4580
N 2.8977 -2.2383 2.7885
O 2.6680 -3.6568 2.7141
C 1.5806 1.9145 1.4237
N -3.4420 0.4091 -1.7142
H -5.1813 -2.4910 -0.7938
H -5.9259 -1.0203 -1.4204
H -6.4841 -1.7109 0.1074
H -4.2388 -1.2010 1.1334
H -5.0342 0.2569 0.5455
H -0.4578 -0.5590 -1.4244
H -0.9622 0.4841 -3.8879
H -2.4841 1.3797 -3.9959
H -0.4629 2.8603 -3.7786
H -1.6174 3.0948 -2.4554
H -0.6044 3.1789 -0.2394
H 3.1966 -0.0317 -1.8316
H 4.5386 -0.3096 -0.0480
H 3.9755 1.3243 0.2719
H 3.9210 -0.0984 2.2189
H 2.0613 0.7613 3.1320
H 0.3700 -0.7301 2.9929
H -0.2117 0.0413 1.5256
H 0.6612 -2.5548 1.4588
H 1.0072 -1.4657 0.1215
H 3.1890 -2.2420 0.6912
H 3.8963 -2.1839 2.9623
H 1.9929 -3.7976 3.3804
H 0.7825 2.4085 1.9814
H 2.4609 2.5548 1.5245

Rotational constants (GHz): 0.342, 0.172, 0.131

### FC(F)[C@H]1CCC[C@H]2CCC[C@H]21, C10H16F2

28
FC(F)[C@H]1CCC[C@H]2CCC[C@H]21 C10H16F2
F 2.1876 -2.8501 1.1605
C 1.0323 -2.4241 0.5766
F 0.0310 -3.1888 1.0961
C 0.7961 -0.9673 0.8773
C 1.9368 -0.1123 0.3278
C 1.6741 1.3677 0.5802
C 0.3526 1.7996 -0.0421
C -0.8153 0.9885 0.5135
C -2.0966 1.1895 -0.2944
C -1.9584 0.2416 -1.5058
C -0.8667 -0.7838 -1.1218
C -0.5745 -0.5193 0.3646
H 1.1007 -2.6482 -0.4883
H 0.7973 -0.8816 1.9690
H 2.0447 -0.2813 -0.7481
H 2.8741 -0.4195 0.7905
H 1.6410 1.5468 1.6591
H 2.4970 1.9645 0.1852
H 0.4076 1.6706 -1.1278
H 0.1713 2.8613 0.1354
H -0.9548 1.2535 1.5650
H -2.9553 0.8966 0.3110
H -2.2444 2.2282 -0.5900
H -1.6749 0.7894 -2.4031
H -2.9049 -0.2497 -1.7234
H -1.1881 -1.8105 -1.2921
H 0.0282 -0.6247 -1.7248
H -1.3385 -1.0366 0.9499

Rotational constants (GHz): 1.453, 0.707, 0.539